**Bond lengths and angles, computed (isolated molecules, atoms numbered as in the SMILES, hydrogens last)**

COC(=O)[C@@H]1CC[C@H](CCl)CC1

bond,length (Å)
C1-O2,1.431
O2-C3,1.345
C3=O4,1.205
C3-C5,1.516
C5-C6,1.532
C6-C7,1.525
C7-C8,1.529
C8-C9,1.515
C9-Cl10,1.790
C8-C11,1.525
C11-C12,1.526
C12-C5,1.527

angle,value (degrees)
C1-O2-C3,114.4
O2-C3-O4,122.8
O2-C3-C5,111.5
O4-C3-C5,125.7
C3-C5-C6,112.0
C3-C5-C12,111.1
C6-C5-C12,110.7
C5-C6-C7,111.3
C6-C7-C8,111.2
C7-C8-C9,109.1
C7-C8-C11,110.2
C9-C8-C11,112.2
C8-C9-Cl10,112.3
C8-C11-C12,111.9

COC(=O)[C@@H]1CC[C@@H](CCl)CC1

bond,length (Å)
C1-O2,1.431
O2-C3,1.345
C3=O4,1.205
C3-C5,1.507
C5-C6,1.534
C6-C7,1.524
C7-C8,1.525
C8-C9,1.515
C9-Cl10,1.790
C8-C11,1.529
C11-C12,1.524
C12-C5,1.523

angle,value (degrees)
C1-O2-C3,114.4
O2-C3-O4,123.1
O2-C3-C5,111.2
O4-C3-C5,125.6
C3-C5-C6,109.7
C3-C5-C12,111.2
C6-C5-C12,110.7
C5-C6-C7,110.9
C6-C7-C8,111.6
C7-C8-C9,112.3
C7-C8-C11,110.2
C9-C8-C11,109.2
C8-C9-Cl10,112.3
C8-C11-C12,111.5

C=CCN(C)/C=C/c1ccncc1

bond,length (Å)
C1=C2,1.331
C2-C3,1.501
C3-N4,1.456
N4-C5,1.445
N4-C6,1.371
C6=C7,1.350
C7-C8,1.457
C8:C9,1.398
C9:C10,1.387
C10:N11,1.335
N11:C12,1.338
C12:C13,1.386
C13:C8,1.400

angle,value (degrees)
C1-C2-C3,123.6
C2-C3-N4,112.9
C3-N4-C5,116.0
C3-N4-C6,117.2
C5-N4-C6,118.1
N4-C6-C7,126.7
C6-C7-C8,123.8
C7-C8-C9,119.8
C7-C8-C13,124.3
C9-C8-C13,115.9
C8-C9-C10,120.0
C9-C10-N11,124.1
C10-N11-C12,115.9
N11-C12-C13,124.4

C=CCN(C)/C=C\c1ccncc1

bond,length (Å)
C1=C2,1.331
C2-C3,1.495
C3-N4,1.460
N4-C5,1.459
N4-C6,1.396
C6=C7,1.348
C7-C8,1.461
C8:C9,1.399
C9:C10,1.387
C10:N11,1.337
N11:C12,1.336
C12:C13,1.387
C13:C8,1.398

angle,value (degrees)
C1-C2-C3,123.9
C2-C3-N4,111.8
C3-N4-C5,111.7
C3-N4-C6,113.4
C5-N4-C6,116.1
N4-C6-C7,128.0
C6-C7-C8,129.3
C7-C8-C9,123.8
C7-C8-C13,119.7
C9-C8-C13,116.4
C8-C9-C10,119.3
C9-C10-N11,124.4
C10-N11-C12,116.2
N11-C12-C13,124.0